Computed reaction enthalpies from bond strengths (gas phase, 298.15 K, bond dissociation enthalpies in kJ/mol, ±1.8 kJ/mol)

COC(C)(C)O + water (O) -> COC(C)(O)CO + hydrogen ([H][H]); broken C-H in COC(C)(C)O 432.5, O-H in water (O) 496.4; formed C-O in COC(C)(O)CO 412.9, H-H in hydrogen ([H][H]) 435.4; ΔH 928.9 - 848.3 = 80.6 kJ/mol

COC(C)(O)Br + ammonia (N) -> COC(C)(N)O + hydrogen bromide (Br); broken C-Br in COC(C)(O)Br 294.0, N-H in ammonia (N) 448.6; formed C-N in COC(C)(N)O 379.5, Br-H in hydrogen bromide (Br) 364.7; ΔH 742.6 - 744.2 = -1.6 kJ/mol